## Wagon cut from silver chloride, Ag28Cl28, computed

Root-mean-square spreads of the atoms along three axes (Å): as cut 5.2 × 4.2 × 1.8, relaxed 4.0 × 3.0 × 2.1

Energy released: 15.9 eV, ±2%